**Geometry (calculated, isolated molecules, Å, at the energy minimum)**

33
C13H16O4
H -6.7112 -1.1726 1.2385
H 3.8258 3.9175 -1.7137
H -0.0820 -2.7182 2.8926
O -4.3337 -0.8035 2.1375
H 3.8669 0.2060 -1.1885
C 3.2683 2.3209 0.4537
H 3.5197 2.7309 -2.9823
C -2.3303 -1.7017 0.5950
H 4.8387 2.4816 -1.8333
O 0.2874 0.4414 -1.8819
H 2.6018 1.7862 1.1282
C -1.5067 -0.9891 -0.2542
H 2.6013 0.4941 -2.4083
H -6.0629 -1.0271 -0.4142
H 1.8598 2.4826 -1.1580
H -1.9037 -0.5050 -1.1341
C -1.8341 -2.3299 1.7291
C 3.8173 2.8525 -1.9411
H 3.2364 3.3789 0.7116
C 0.3713 -1.5259 1.1689
H -6.1323 -2.6065 0.3508
H 4.2853 1.9636 0.6291
H 1.4259 -1.4526 1.3839
O 1.9961 -0.1281 -0.5329
O -3.6676 -1.8278 0.2351
C 0.7074 -0.1255 -0.9025
C -5.9744 -1.5467 0.5375
C 2.8746 2.1112 -1.0018
C -0.4773 -2.2358 2.0106
C -0.1462 -0.9042 0.0354
C -4.6025 -1.3320 1.0969
C 2.8832 0.6384 -1.3672
H -2.5022 -2.8734 2.3798

Structure: CC(=O)Oc1cccc(C(=O)OCC(C)C)c1